# Calculated geometry (gas phase, Å, at the energy minimum)

## CN[C@@H]1CN(C=O)[C@@]2(S)CCC[C@@H]12, C9H16N2OS

29
CN[C@@H]1CN(C=O)[C@@]2(S)CCC[C@@H]12 C9H16N2OS
H 1.47 -1.48 -2.98
H 1.68 2.66 2.27
H 2.02 0.92 2.38
C -0.10 -1.72 -1.47
C 1.26 1.69 2.57
H 0.67 2.28 0.08
N -1.53 -0.14 -0.15
H 0.81 0.76 -2.13
C -0.32 -0.95 -0.14
H -1.22 1.64 -1.24
H 2.05 -1.93 -1.37
H -0.83 -1.36 -2.19
C -1.24 1.30 -0.21
O -2.99 -1.87 -0.27
H 2.43 0.51 -1.48
C 0.82 0.10 -0.06
C 0.14 1.39 0.43
C -2.76 -0.67 -0.23
N -0.00 1.49 1.88
H -1.98 1.87 0.35
H -0.25 -2.79 -1.35
C 1.31 -1.33 -1.91
H 1.59 -0.23 0.64
C 1.42 0.12 -1.47
H -1.33 -2.70 1.08
H -0.44 0.64 2.22
H -3.56 0.09 -0.24
S -0.21 -2.02 1.34
H 1.08 1.73 3.64

Rotational constants (GHz): 0.886, 0.662, 0.570

## CN[C@@H]1CN(CCCc2cc3nnccc3o2)C[C@@H]2CNCC[C@H]21, C18H27N5O

51
CN[C@@H]1CN(CCCc2cc3nnccc3o2)C[C@@H]2CNCC[C@H]21 C18H27N5O
H 3.66 0.60 2.84
H -1.46 -1.59 -1.85
H 2.26 1.57 2.39
H 2.12 -0.19 2.52
C -6.14 -1.69 4.81
H -3.03 -0.25 -0.34
C -4.75 -1.36 2.99
C -3.16 0.25 2.90
H 0.77 -0.69 0.87
H -2.51 1.08 3.12
C 2.08 1.02 -3.98
C 2.66 0.85 -1.56
H -2.25 -2.55 0.22
H 3.16 2.40 -5.01
H 0.88 1.73 -2.37
H 1.50 1.53 0.11
N 2.85 2.25 -4.06
N 3.20 0.58 0.81
H 1.27 -1.28 -2.69
H 4.35 2.08 -1.03
H 3.74 -0.25 0.64
H 4.55 3.16 -3.28
H 2.69 0.13 -4.21
H 3.29 -0.02 -1.79
H -6.25 -2.93 3.01
H 1.83 -1.48 -0.31
C 1.52 0.86 -2.57
H -0.93 -1.89 1.14
H -1.70 0.43 0.57
H -0.17 -0.35 -3.14
C -1.57 -1.70 0.28
H 1.27 1.06 -4.71
N -4.59 0.03 4.95
C -2.37 -0.42 0.51
O -4.14 -1.47 1.79
C 2.78 0.62 2.20
C 0.67 -0.39 -2.44
N 0.12 -0.50 -1.09
N -5.58 -0.68 5.49
H -0.20 -2.59 -1.12
C 1.20 -0.58 -0.12
C 3.99 2.24 -3.15
H 2.90 2.98 -1.46
H 4.67 1.40 -3.37
C -0.76 -1.65 -1.01
H -6.93 -2.20 5.33
C -4.19 -0.31 3.73
C 3.51 2.11 -1.72
C -5.77 -2.10 3.52
C -3.18 -0.47 1.75
C 2.11 0.65 -0.15

Rotational constants (GHz): 0.595, 0.081, 0.076

## CN[C@@H]1CN(CCCc2cc3nnccc3o2)C[C@H]2CNCC[C@@H]21, C18H27N5O

51
CN[C@@H]1CN(CCCc2cc3nnccc3o2)C[C@H]2CNCC[C@@H]21 C18H27N5O
H 0.63 -2.15 -1.92
H 4.11 1.12 2.04
H -2.52 -0.50 0.04
H 3.65 0.92 4.51
H 5.01 -0.08 2.96
C 1.20 -1.48 0.62
C -2.63 1.54 0.68
C 1.58 -1.62 -1.78
N -3.32 -0.63 -5.57
H -2.65 -0.31 1.79
H 1.56 -1.52 2.72
H 1.21 0.92 4.25
C 1.87 -0.90 1.87
C -1.99 2.21 -0.54
H -2.42 2.14 1.57
C -3.34 1.61 -2.67
H -2.36 3.23 -0.61
N 1.62 -0.77 -0.60
C -0.16 0.53 2.16
H -0.51 -0.05 3.04
C 1.93 1.07 3.44
C -2.17 0.10 0.89
C 4.01 0.19 2.63
H 0.97 0.00 -0.73
H 3.70 -0.79 0.74
H -0.44 -1.47 -3.97
H 1.77 -1.01 -2.66
C -2.30 1.51 -1.81
H 3.77 -1.89 2.12
C 1.36 0.51 2.13
C -1.36 -0.96 -4.16
C -1.88 0.02 -3.36
H 1.68 1.14 1.30
N 3.17 0.39 3.80
H -1.86 -1.99 -5.99
N -3.80 0.32 -4.78
C -2.16 -1.23 -5.28
H -0.63 -2.03 1.65
C 3.40 -0.92 1.78
C -0.31 -1.42 0.79
C -3.09 0.64 -3.70
N -0.73 -0.03 0.94
H -0.80 -1.82 -0.10
H -0.91 2.24 -0.41
O -1.39 0.54 -2.21
H 2.07 2.16 3.33
H -3.72 1.53 0.57
H 2.37 -2.36 -1.71
H -4.17 2.28 -2.59
H 1.51 -2.52 0.51
H -0.52 1.55 2.29

Rotational constants (GHz): 0.522, 0.127, 0.110

## CN[C@@H]1CN([Si](C)(C)C)CS[C@@H]1F, C8H19FN2SSi

32
CN[C@@H]1CN([Si](C)(C)C)CS[C@@H]1F C8H19FN2SSi
C -0.80 0.39 2.25
C -0.25 -0.57 -1.06
S 2.27 1.29 -0.45
H -3.22 -0.36 0.16
C -3.15 0.71 0.36
H 0.95 -1.16 0.62
C 2.05 -3.41 -0.20
C 1.01 -1.21 -0.47
H -1.98 3.39 1.72
H -0.87 -0.70 2.15
H -0.30 3.41 1.21
C -1.30 3.09 0.92
H 1.87 -3.39 0.88
H -0.21 -0.66 -2.15
H 0.45 2.71 -0.97
H 1.16 -2.66 -1.87
H 1.96 -4.44 -0.53
H -3.57 1.24 -0.49
H 0.24 0.64 2.46
F 2.46 -0.63 -2.25
H 0.74 1.53 -2.26
C 0.63 1.66 -1.19
N 1.03 -2.61 -0.86
H -1.41 0.68 3.11
N -0.43 0.83 -0.69
H -1.59 3.63 0.02
C 2.28 -0.45 -0.87
H -3.78 0.91 1.23
Si -1.39 1.24 0.69
H 3.08 -3.08 -0.38
H 3.16 -0.88 -0.39
H -1.10 -1.15 -0.71

Rotational constants (GHz): 0.923, 0.432, 0.357

## CN[C@@H]1CN1C(=O)O[C@@]1(C)C[C@@H]2[C@@H](C)OCN[C@@H]21, C12H21N3O3

39
CN[C@@H]1CN1C(=O)O[C@@]1(C)C[C@@H]2[C@@H](C)OCN[C@@H]21 C12H21N3O3
H -1.24 3.44 1.95
C 0.96 -0.53 -1.20
H 0.21 3.79 3.93
O 0.01 0.75 0.77
C -0.19 -0.34 -0.17
C -0.44 -1.64 -3.04
H 2.23 2.43 4.12
H 1.61 0.34 -1.13
N 1.10 1.81 2.40
C -0.07 -0.33 -2.35
H -2.00 -0.81 -4.25
H 1.96 0.62 4.01
H -1.38 -2.37 -4.83
C -1.10 -1.42 -4.38
C 0.17 1.84 3.56
H 0.14 -1.97 1.18
H -2.32 2.60 3.06
C -0.66 -1.56 0.57
C 1.08 0.69 1.57
N -0.47 3.04 3.91
O 0.74 -2.42 -3.25
H 0.48 -3.33 -1.44
C -1.09 0.17 -1.31
H -2.09 -0.27 -1.36
H -1.51 -1.30 1.21
H -1.00 -2.33 -0.13
C 1.62 1.61 3.75
C 1.27 -2.81 -1.99
H -1.18 1.26 -1.28
H 0.24 0.39 -3.10
H 2.72 -1.50 -1.45
N 1.77 -1.72 -1.19
H 2.08 -3.50 -2.19
C -1.56 3.37 2.99
H -0.42 -0.90 -5.05
H -1.11 -2.22 -2.39
H -0.48 0.97 3.63
H -2.01 4.31 3.30
O 1.92 -0.17 1.55

Rotational constants (GHz): 1.015, 0.210, 0.187

## CN[C@@H]1CN1C(=O)O[C@@]1(C)C[C@H]2[C@H](C)OCN[C@@H]21, C12H21N3O3

39
CN[C@@H]1CN1C(=O)O[C@@]1(C)C[C@H]2[C@H](C)OCN[C@@H]21 C12H21N3O3
H 1.48 0.98 1.14
H -3.85 0.54 -2.12
H 4.14 -2.46 1.80
C 1.85 -1.19 0.89
H -1.57 5.45 -1.31
H -1.04 -2.71 0.28
H 3.73 -2.49 3.52
O 1.64 -3.16 2.09
H -1.05 3.97 -0.46
C 0.87 -0.66 -1.86
C 1.79 0.27 0.37
N -0.04 -2.64 0.45
H -0.02 -1.11 -2.30
H -4.63 1.88 -1.14
H -0.70 4.19 -2.18
N -2.71 3.76 -1.79
H -1.93 2.03 -2.68
H 2.65 0.66 -0.17
H 0.04 -4.31 1.72
H -0.16 -0.77 1.44
H -3.43 4.00 -1.13
N -2.56 1.53 -0.67
H 1.65 -1.41 -1.85
C 0.27 -3.25 1.75
C 0.56 -0.19 -0.46
C -2.61 2.36 -1.90
H 1.19 0.19 -2.47
C -3.72 1.45 -1.55
H -0.31 -2.77 2.56
H 2.37 -1.79 0.14
H 1.59 -1.31 3.02
C 0.37 -1.27 0.61
O -2.07 -0.72 -0.69
H 4.04 -0.95 2.71
C 3.61 -1.94 2.59
C 2.15 -1.82 2.22
O -0.45 0.85 -0.51
C -1.71 0.43 -0.65
C -1.44 4.37 -1.40

Rotational constants (GHz): 0.967, 0.208, 0.188